Geometry (computed, isolated molecules, Å, at the energy minimum):

**C=C(/C=C/C(C)=O)COC, C8H12O2**

Rotational constants (GHz): 2.826, 0.537, 0.455

22
C=C(/C=C/C(C)=O)COC
C -3.2561 -1.2923 1.6442
O 2.9237 2.2031 1.2681
H 0.7471 0.9325 1.2976
H -4.1414 -1.8929 1.4597
C 1.2537 0.8637 0.3433
C 2.5334 1.5971 0.2867
H -1.8720 -1.7588 -1.7580
C -0.9398 -1.2167 -1.7561
H 3.6010 0.5664 -1.2703
H -3.5584 -0.2755 1.9112
H 4.2378 2.1689 -0.8401
C -1.3186 -0.5439 0.6067
C -0.5223 -0.5618 -0.6640
H -1.5659 0.4938 0.8690
C 0.7388 0.1671 -0.6850
O -2.4913 -1.3005 0.4603
H 2.7569 2.0134 -1.8098
H -2.6950 -1.7226 2.4790
C 3.3356 1.5857 -0.9915
H 1.2826 0.1266 -1.6219
H -0.7080 -0.9438 1.4277
H -0.3419 -1.2095 -2.6568

**C=C(/C=C\C(C)=O)COC, C8H12O2**

Rotational constants (GHz): 1.761, 1.174, 0.834

22
C=C(/C=C\C(C)=O)COC
C 0.6175 -1.6266 0.7755
H 0.7256 -0.0341 -2.5187
H -0.9528 0.0983 -3.1201
H 1.2478 -2.4090 1.1834
H 0.4770 -2.7110 -0.9943
O 0.3920 1.2122 0.0056
C 0.4467 -0.4808 1.6697
C 0.9117 -0.5672 2.9247
C -0.2319 -0.5435 -2.6223
H -0.1219 1.5491 1.9766
H -0.3169 3.1532 0.1622
H -1.3283 2.0389 -0.7921
H 0.8234 0.2603 3.6142
H 0.2283 2.6153 -1.4405
C -0.7404 -0.9267 -1.2588
C 0.1542 -1.8187 -0.4690
C -0.3004 2.3146 -0.5401
H -1.2861 0.5975 1.0268
O -1.8344 -0.5839 -0.8571
H -0.0652 -1.4416 -3.2187
C -0.2217 0.7777 1.2057
H 1.3760 -1.4739 3.2872